Calculated electron affinities of radicals (gas phase, 298.15 K, machine-learned potential, ±1.9 kJ/mol)

| radical | anion | electron affinity (kJ/mol) |
| --- | --- | --- |
| C1CC2COC2C[N]1 | C1CC2COC2C[N-]1 | 95 |